# Computed bond lengths and angles (isolated molecules, atoms numbered as in the SMILES, hydrogens last)

## COCCO[SiH2]CO

bond: length (Å)
- C1-O2: 1.414
- O2-C3: 1.413
- C3-C4: 1.506
- C4-O5: 1.412
- O5-Si6: 1.644
- Si6-C7: 1.876
- C7-O8: 1.428
- C1-H9: 1.093
- C1-H10: 1.093
- C1-H11: 1.086
- C3-H12: 1.095
- C3-H13: 1.096
- C4-H14: 1.092
- C4-H15: 1.095
- Si6-H16: 1.484
- Si6-H17: 1.470
- C7-H18: 1.092
- C7-H19: 1.097
- O8-H20: 0.966

angle: value (degrees)
- C1-O2-C3: 112.0
- O2-C3-C4: 108.9
- C3-C4-O5: 110.2
- C4-O5-Si6: 123.2
- O5-Si6-C7: 110.7
- Si6-C7-O8: 111.1

## CC(=O)N[C@H]1C=C(c2ccco2)C1

bond: length (Å)
- C1-C2: 1.509
- C2=O3: 1.218
- C2-N4: 1.361
- N4-C5: 1.440
- C5-C6: 1.510
- C6=C7: 1.348
- C7-C8: 1.433
- C8:C9: 1.363
- C9:C10: 1.428
- C10:C11: 1.356
- C11:O12: 1.357
- C7-C13: 1.514
- C13-C5: 1.568
- O12:C8: 1.365
- C1-H14: 1.087
- C1-H15: 1.088
- C1-H16: 1.088
- N4-H17: 1.004
- C5-H18: 1.088
- C6-H19: 1.080
- C9-H20: 1.076
- C10-H21: 1.075
- C11-H22: 1.074
- C13-H23: 1.089
- C13-H24: 1.089

angle: value (degrees)
- C1-C2-O3: 122.1
- C1-C2-N4: 115.7
- O3-C2-N4: 122.2
- C2-N4-C5: 121.8
- N4-C5-C6: 115.6
- N4-C5-C13: 117.7
- C6-C5-C13: 86.3
- C5-C6-C7: 93.8
- C6-C7-C8: 135.0
- C6-C7-C13: 94.6
- C8-C7-C13: 130.4
- C7-C8-C9: 132.0
- C7-C8-O12: 118.0
- C9-C8-O12: 110.0

## CC(=O)N[C@H]1CNc2ccc(SC(=O)n3cnnc3)nc21

bond: length (Å)
- C1-C2: 1.506
- C2=O3: 1.221
- C2-N4: 1.358
- N4-C5: 1.438
- C5-C6: 1.546
- C6-N7: 1.474
- N7-C8: 1.376
- C8:C9: 1.387
- C9:C10: 1.395
- C10:C11: 1.390
- C11-S12: 1.776
- S12-C13: 1.767
- C13=O14: 1.197
- C13-N15: 1.421
- N15:C16: 1.371
- C16:N17: 1.299
- N17:N18: 1.395
- N18:C19: 1.301
- C11:N20: 1.342
- N20:C21: 1.317
- C21-C5: 1.507
- C21:C8: 1.405
- C19:N15: 1.369
- C1-H22: 1.088
- C1-H23: 1.087
- C1-H24: 1.088
- N4-H25: 1.008
- C5-H26: 1.093
- C6-H27: 1.084
- C6-H28: 1.093
- N7-H29: 1.006
- C9-H30: 1.081
- C10-H31: 1.081
- C16-H32: 1.075
- C19-H33: 1.075

angle: value (degrees)
- C1-C2-O3: 122.9
- C1-C2-N4: 115.7
- O3-C2-N4: 121.4
- C2-N4-C5: 119.6
- N4-C5-C6: 114.1
- N4-C5-C21: 113.0
- C6-C5-C21: 101.9
- C5-C6-N7: 103.9
- C6-N7-C8: 108.4
- N7-C8-C9: 130.8
- N7-C8-C21: 110.4
- C9-C8-C21: 118.7
- C8-C9-C10: 116.9
- C9-C10-C11: 119.6

## c1coc(CN[C@H]2CCC[C@H]3CNCN[C@H]32)c1

bond: length (Å)
- C1:C2: 1.353
- C2:O3: 1.363
- O3:C4: 1.362
- C4-C5: 1.491
- C5-N6: 1.454
- N6-C7: 1.466
- C7-C8: 1.527
- C8-C9: 1.525
- C9-C10: 1.524
- C10-C11: 1.528
- C11-C12: 1.548
- C12-N13: 1.465
- N13-C14: 1.448
- C14-N15: 1.469
- N15-C16: 1.470
- C4:C17: 1.356
- C17:C1: 1.435
- C16-C7: 1.527
- C16-C11: 1.528
- C1-H18: 1.075
- C2-H19: 1.074
- C5-H20: 1.092
- C5-H21: 1.098
- N6-H22: 1.012
- C7-H23: 1.095
- C8-H24: 1.093
- C8-H25: 1.092
- C9-H26: 1.095
- C9-H27: 1.091
- C10-H28: 1.092
- C10-H29: 1.093
- C11-H30: 1.095
- C12-H31: 1.089
- C12-H32: 1.093
- N13-H33: 1.012
- C14-H34: 1.092
- C14-H35: 1.089
- N15-H36: 1.011
- C16-H37: 1.099
- C17-H38: 1.075

angle: value (degrees)
- C2-C1-C17: 106.1
- C1-C2-O3: 110.5
- C2-O3-C4: 106.9
- O3-C4-C5: 116.3
- O3-C4-C17: 110.3
- C5-C4-C17: 133.4
- C4-C5-N6: 110.2
- C5-N6-C7: 113.7
- N6-C7-C8: 113.1
- N6-C7-C16: 108.9
- C8-C7-C16: 111.3
- C7-C8-C9: 111.6
- C8-C9-C10: 110.5
- C9-C10-C11: 110.9

## c1coc(CN[C@H]2CCC[C@@H]3CNCN[C@@H]32)c1

bond: length (Å)
- C1:C2: 1.354
- C2:O3: 1.361
- O3:C4: 1.365
- C4-C5: 1.491
- C5-N6: 1.458
- N6-C7: 1.467
- C7-C8: 1.533
- C8-C9: 1.526
- C9-C10: 1.525
- C10-C11: 1.528
- C11-C12: 1.531
- C12-N13: 1.461
- N13-C14: 1.444
- C14-N15: 1.463
- N15-C16: 1.463
- C4:C17: 1.357
- C17:C1: 1.433
- C16-C7: 1.531
- C16-C11: 1.533
- C1-H18: 1.075
- C2-H19: 1.074
- C5-H20: 1.090
- C5-H21: 1.091
- N6-H22: 1.012
- C7-H23: 1.096
- C8-H24: 1.090
- C8-H25: 1.092
- C9-H26: 1.095
- C9-H27: 1.091
- C10-H28: 1.092
- C10-H29: 1.093
- C11-H30: 1.095
- C12-H31: 1.091
- C12-H32: 1.093
- N13-H33: 1.013
- C14-H34: 1.089
- C14-H35: 1.100
- N15-H36: 1.014
- C16-H37: 1.101
- C17-H38: 1.076

angle: value (degrees)
- C2-C1-C17: 105.9
- C1-C2-O3: 110.6
- C2-O3-C4: 107.0
- O3-C4-C5: 116.0
- O3-C4-C17: 109.9
- C5-C4-C17: 134.0
- C4-C5-N6: 115.8
- C5-N6-C7: 115.1
- N6-C7-C8: 114.7
- N6-C7-C16: 108.4
- C8-C7-C16: 110.6
- C7-C8-C9: 111.3
- C8-C9-C10: 110.7
- C9-C10-C11: 111.7

## ClC[C@H]1O[C@H]1Cc1ccccc1

bond: length (Å)
- Cl1-C2: 1.786
- C2-C3: 1.496
- C3-O4: 1.430
- O4-C5: 1.435
- C5-C6: 1.506
- C6-C7: 1.507
- C7:C8: 1.395
- C8:C9: 1.390
- C9:C10: 1.391
- C10:C11: 1.390
- C11:C12: 1.391
- C5-C3: 1.465
- C12:C7: 1.394
- C2-H13: 1.084
- C2-H14: 1.086
- C3-H15: 1.085
- C5-H16: 1.086
- C6-H17: 1.089
- C6-H18: 1.091
- C8-H19: 1.082
- C9-H20: 1.081
- C10-H21: 1.081
- C11-H22: 1.081
- C12-H23: 1.083

angle: value (degrees)
- Cl1-C2-C3: 110.0
- C2-C3-O4: 114.3
- C2-C3-C5: 123.9
- O4-C3-C5: 59.4
- C3-O4-C5: 61.5
- O4-C5-C6: 117.3
- O4-C5-C3: 59.1
- C6-C5-C3: 125.3
- C5-C6-C7: 111.0
- C6-C7-C8: 120.7
- C6-C7-C12: 120.4
- C8-C7-C12: 118.8
- C7-C8-C9: 120.6
- C8-C9-C10: 120.2